# Electron affinities of radicals (computed, isolated molecules, 298.15 K, ±0.03 eV)

radical	anion	electron affinity (eV)
[CH2]C(=O)Nc1ccc2ccoc2c1	[CH2-]C(=O)Nc1ccc2ccoc2c1	1.958
CC(=O)[N]c1ccc2ccoc2c1	CC(=O)[N-]c1ccc2ccoc2c1	2.656
[CH2]C(=O)Oc1cc2ccc(C#N)cc2o1	[CH2-]C(=O)Oc1cc2ccc(C#N)cc2o1	2.904
[CH2]C(=O)Oc1cc2ccc(C(=O)O)cc2o1	[CH2-]C(=O)Oc1cc2ccc(C(=O)O)cc2o1	2.779
CC(=O)Oc1cc2ccc(C([O])=O)cc2o1	CC(=O)Oc1cc2ccc(C(=O)[O-])cc2o1	3.641
[CH2]C(=O)Oc1cc2ccc(C(C)(C)C)cc2o1	[CH2-]C(=O)Oc1cc2ccc(C(C)(C)C)cc2o1	2.485
[CH2]C(=O)Oc1cc2ccc(C(C)=O)cc2o1	[CH2-]C(=O)Oc1cc2ccc(C(C)=O)cc2o1	2.767
[CH2]C(=O)c1ccc2cc(OC(C)=O)oc2c1	[CH2-]C(=O)c1ccc2cc(OC(C)=O)oc2c1	2.122
[CH2]C(=O)Oc1cc2ccc(C(C)C)cc2o1	[CH2-]C(=O)Oc1cc2ccc(C(C)C)cc2o1	2.491
[CH2]C(=O)Oc1cc2ccc(C(F)(F)F)cc2o1	[CH2-]C(=O)Oc1cc2ccc(C(F)(F)F)cc2o1	2.784
[CH2]C(=O)Oc1cc2ccc(C(N)=O)cc2o1	[CH2-]C(=O)Oc1cc2ccc(C(N)=O)cc2o1	2.728
CC(=O)Oc1cc2ccc(C([NH])=O)cc2o1	CC(=O)Oc1cc2ccc(C([NH-])=O)cc2o1	3.083
[CH2]C(=O)Oc1cc2ccc(CN)cc2o1	[CH2-]C(=O)Oc1cc2ccc(CN)cc2o1	2.558
CC(=O)Oc1cc2ccc(C[NH])cc2o1	CC(=O)Oc1cc2ccc(C[NH-])cc2o1	1.085
[CH2]C(=O)Oc1cc2ccc(Cl)cc2o1	[CH2-]C(=O)Oc1cc2ccc(Cl)cc2o1	2.658
[CH2]C(=O)Oc1cc2ccc(N(C)C)cc2o1	[CH2-]C(=O)Oc1cc2ccc(N(C)C)cc2o1	2.392
[CH2]C(=O)Oc1cc2ccc(N)cc2o1	[CH2-]C(=O)Oc1cc2ccc(N)cc2o1	2.409
CC(=O)Oc1cc2ccc([NH])cc2o1	CC(=O)Oc1cc2ccc([NH-])cc2o1	1.771